Computed bonds broken and formed (isolated molecules, 298.15 K, bond dissociation enthalpies in kcal/mol, from a machine-learned potential, ±0.5 kcal/mol)

COc1ccc(Cl)cn1 + [H][H] (hydrogen) -> Clc1cccnc1 (3-chloropyridine) + CO (methanol)
Broken: C-O in COc1ccc(Cl)cn1 104.9, H-H in [H][H] (hydrogen) 104.1
Formed: C-H in Clc1cccnc1 (3-chloropyridine) 108.2, O-H in CO (methanol) 104.7
ΔH = 209.0 - 212.9 = -3.9 kcal/mol